**Effects of one substituent (calculated, isolated molecules, 298.15 K, from a machine-learned potential, ±0.5 kcal/mol)**

Bond dissociation enthalpy:

substituent: molecule | product | bond dissociation enthalpy (kcal/mol)
- bromo: COOCC(O)CBr | COOC[C](O)CBr + [H] | 91.3
- methoxy: COCC(O)COOC | COC[C](O)COOC + [H] | 94.0
- H: COOCC(C)O | COOC[C](C)O + [H] | 94.3
- methyl: CCC(O)COOC | CC[C](O)COOC + [H] | 94.5
- carboxy: COOCC(O)CC(=O)O | COOC[C](O)CC(=O)O + [H] | 94.7
- hydroxymethyl: COOCC(O)CCO | COOC[C](O)CCO + [H] | 95.3
- cyano: COOCC(O)CC#N | COOC[C](O)CC#N + [H] | 95.4
- hydroxy: COOCC(O)CO | COOC[C](O)CO + [H] | 95.5

substituent: molecule | product | bond dissociation enthalpy (kcal/mol)
- bromo: NC(CBr)CC=O | N[CH]CBr + [CH2]C=O | 71.0
- methylsulfonyl: CS(=O)(=O)CC(N)CC=O | CS(=O)(=O)C[CH]N + [CH2]C=O | 73.3
- nitro: NC(CC=O)C[N+](=O)[O-] | N[CH]C[N+](=O)[O-] + [CH2]C=O | 73.6
- acetoxy: CC(=O)OCC(N)CC=O | CC(=O)OC[CH]N + [CH2]C=O | 73.7
- chloro: NC(CCl)CC=O | N[CH]CCl + [CH2]C=O | 74.4
- tert-butyl: CC(C)(C)CC(N)CC=O | CC(C)(C)C[CH]N + [CH2]C=O | 74.5
- fluoro: NC(CF)CC=O | N[CH]CF + [CH2]C=O | 75.3
- methylthio: CSCC(N)CC=O | CSC[CH]N + [CH2]C=O | 75.6
- vinyl: C=CCC(N)CC=O | C=CC[CH]N + [CH2]C=O | 75.7
- formyl: NC(CC=O)CC=O | N[CH]CC=O + [CH2]C=O | 75.7
- trifluoromethyl: NC(CC=O)CC(F)(F)F | N[CH]CC(F)(F)F + [CH2]C=O | 75.7
- acetyl: CC(=O)CC(N)CC=O | CC(=O)C[CH]N + [CH2]C=O | 75.9
- mercapto: NC(CS)CC=O | N[CH]CS + [CH2]C=O | 75.9
- ethyl: CCCC(N)CC=O | CCC[CH]N + [CH2]C=O | 76.1
- dimethylamino: CN(C)CC(N)CC=O | CN(C)C[CH]N + [CH2]C=O | 76.2
- methoxycarbonyl: COC(=O)CC(N)CC=O | COC(=O)C[CH]N + [CH2]C=O | 76.2
- isopropyl: CC(C)CC(N)CC=O | CC(C)C[CH]N + [CH2]C=O | 76.2
- hydroxymethyl: NC(CC=O)CCO | N[CH]CCO + [CH2]C=O | 76.3
- amino: NCC(N)CC=O | N[CH]CN + [CH2]C=O | 76.5
- aminomethyl: NCCC(N)CC=O | N[CH]CCN + [CH2]C=O | 76.6
- cyclopropyl: NC(CC=O)CC1CC1 | N[CH]CC1CC1 + [CH2]C=O | 76.6
- methoxy: COCC(N)CC=O | COC[CH]N + [CH2]C=O | 76.7
- acetamido: CC(=O)NCC(N)CC=O | CC(=O)NC[CH]N + [CH2]C=O | 76.8
- benzyl: NC(CC=O)CCc1ccccc1 | N[CH]CCc1ccccc1 + [CH2]C=O | 76.8
- cyano: N#CCC(N)CC=O | N#CC[CH]N + [CH2]C=O | 77.0
- carboxy: NC(CC=O)CC(=O)O | N[CH]CC(=O)O + [CH2]C=O | 77.1
- H: CC(N)CC=O | C[CH]N + [CH2]C=O | 77.3
- carbamoyl: NC(=O)CC(N)CC=O | N[CH]CC(N)=O + [CH2]C=O | 77.5
- methyl: CCC(N)CC=O | CC[CH]N + [CH2]C=O | 77.5
- phenyl: NC(CC=O)Cc1ccccc1 | N[CH]Cc1ccccc1 + [CH2]C=O | 77.6
- ethynyl: C#CCC(N)CC=O | C#CC[CH]N + [CH2]C=O | 77.6
- hydroxy: NC(CO)CC=O | N[CH]CO + [CH2]C=O | 78.0

Imine formation with methylamine with CN:

substituent: molecule | product | reaction enthalpy (kcal/mol)
- nitro: C#CCC(=O)C[N+](=O)[O-] | C#CCC(C[N+](=O)[O-])=NC + O | -2.9
- methylsulfonyl: C#CCC(=O)CS(C)(=O)=O | C#CCC(CS(C)(=O)=O)=NC + O | -2.4
- trifluoromethyl: C#CCC(=O)CC(F)(F)F | C#CCC(CC(F)(F)F)=NC + O | -2.4
- chloro: C#CCC(=O)CCl | C#CCC(CCl)=NC + O | -2.3
- bromo: C#CCC(=O)CBr | C#CCC(CBr)=NC + O | -2.3
- fluoro: C#CCC(=O)CF | C#CCC(CF)=NC + O | -2.2
- carboxy: C#CCC(=O)CC(=O)O | C#CCC(CC(=O)O)=NC + O | -2.2
- cyano: C#CCC(=O)CC#N | C#CCC(CC#N)=NC + O | -1.9
- nitroamino: C#CCC(=O)CN[N+](=O)[O-] | C#CCC(CN[N+](=O)[O-])=NC + O | -1.6
- methoxy: C#CCC(=O)COC | C#CCC(COC)=NC + O | -1.5
- dimethylamino: C#CCC(=O)CN(C)C | C#CCC(CN(C)C)=NC + O | -1.4
- mercapto: C#CCC(=O)CS | C#CCC(CS)=NC + O | -1.4
- hydroxy: C#CCC(=O)CO | C#CCC(CO)=NC + O | -1.3
- acetamido: C#CCC(=O)CNC(C)=O | C#CCC(CNC(C)=O)=NC + O | -1.3
- carbamoyl: C#CCC(=O)CC(N)=O | C#CCC(CC(N)=O)=NC + O | -1.2
- hydroxymethyl: C#CCC(=O)CCO | C#CCC(CCO)=NC + O | -1.2
- vinyl: C#CCC(=O)CC=C | C#CCC(CC=C)=NC + O | -1.1
- methylthio: C#CCC(=O)CSC | C#CCC(CSC)=NC + O | -1.1
- ethynyl: C#CCC(=O)CC#C | C#CCC(CC#C)=NC + O | -1.0
- methoxycarbonyl: C#CCC(=O)CC(=O)OC | C#CCC(CC(=O)OC)=NC + O | -0.8
- dimethoxyphosphoryloxy: C#CCC(=O)COP(=O)(OC)OC | C#CCC(COP(=O)(OC)OC)=NC + O | -0.7
- H: C#CCC(C)=O ((2-oxopropyl)acetylene) | C#CCC(C)=NC + O | -0.7
- nitrooxy: C#CCC(=O)CO[N+](=O)[O-] | C#CCC(CO[N+](=O)[O-])=NC + O | -0.6
- cyclopropyl: C#CCC(=O)CC1CC1 | C#CCC(CC1CC1)=NC + O | -0.6
- phenyl: C#CCC(=O)Cc1ccccc1 | C#CCC(Cc1ccccc1)=NC + O | -0.5
- amino: C#CCC(=O)CN | C#CCC(CN)=NC + O | -0.4
- acetoxy: C#CCC(=O)COC(C)=O | C#CCC(COC(C)=O)=NC + O | -0.4
- benzyl: C#CCC(=O)CCc1ccccc1 | C#CCC(CCc1ccccc1)=NC + O | 0.0
- ethyl: C#CCC(=O)CCC | C#CCC(CCC)=NC + O | 0.0
- tert-butyl: C#CCC(=O)CC(C)(C)C | C#CCC(CC(C)(C)C)=NC + O | 0.1
- isopropyl: C#CCC(=O)CC(C)C | C#CCC(CC(C)C)=NC + O | 0.1
- aminomethyl: C#CCC(=O)CCN | C#CCC(CCN)=NC + O | 0.4
- methyl: C#CCC(=O)CC | C#CCC(CC)=NC + O | 0.4